Isomers of C5H7F3O2 (calculated, isolated molecules, 298.15 K, from a machine-learned potential, ±0.8 kJ/mol)

{"isomer": "CO/C=C(\\O)CC(F)(F)F", "enthalpy_above_the_lowest_of_these_kj_per_mol": 0.0}
{"isomer": "CO/C=C(/O)CC(F)(F)F", "enthalpy_above_the_lowest_of_these_kj_per_mol": 12.9}